## Tautomeric equilibria, calculated (gas phase, 298.15 K, machine-learned potential, ±0.7 kcal/mol)

tautomer A	tautomer B	ΔH (A to B) (kcal/mol)	ΔG (A to B) (kcal/mol)
[O-][N+](O)=C1CC(Cl)CCC1Cc1ccccc1	O=[N+]([O-])C1CC(Cl)CCC1Cc1ccccc1	-13.5	-13.3